Computed tautomers (isolated molecules, 298.15 K, from a machine-learned potential, ±1.9 kJ/mol)

tautomer A: tautomer B, ΔH (A to B) (kJ/mol), ΔG (A to B) (kJ/mol), B at equilibrium (%)
C#CCC(C)(C)N=C(C)O: C#CCC(C)(C)NC(C)=O, -69, -71, >99
C#CCC(C)(C)NC(=C)O: C#CCC(C)(C)NC(C)=O, -110, -114, >99